Calculated positions (bohr), relaxed positions (bohr), forces (hartree/bohr, ±0.00018) and work on the way back, half of force times distance (hartree), distorted molecules. Atoms in the order of the SMILES, hydrogens last

CS(=O)(=O)Oc1ccco1

atom x y z x0 y0 z0 Fx Fy Fz work
C1 0.335 -3.327 3.355 0.335 -3.327 3.355 0.0001 -0.0006 -0.0004 0.0000
S2 -2.270 -1.412 2.607 -2.270 -1.412 2.607 -0.0040 -0.0041 0.0150 0.0000
O3 -4.533 -2.740 3.121 -4.533 -2.740 3.121 -0.0005 0.0003 -0.0009 0.0000
O4 -1.835 1.077 3.504 -1.835 1.077 3.504 0.0001 -0.0009 -0.0018 0.0000
O5 -2.107 -1.371 -0.466 -2.107 -1.371 -0.466 -0.0311 -0.0577 0.0310 0.0000
C6 -0.558 0.182 -1.441 -0.612 0.404 -1.552 -0.0032 0.1626 -0.0911 0.0232
C7 -1.152 2.631 -2.667 -1.152 2.631 -2.667 0.0220 -0.0588 0.0290 0.0000
C8 1.236 3.576 -3.533 1.236 3.576 -3.533 -0.0169 -0.0071 0.0063 0.0000
C9 2.994 1.848 -2.856 2.994 1.848 -2.856 -0.0014 -0.0028 0.0017 0.0000
O10 1.884 -0.141 -1.631 1.884 -0.141 -1.631 0.0363 -0.0288 0.0098 0.0000
H11 0.057 -5.163 2.481 0.057 -5.163 2.481 0.0000 0.0002 0.0001 0.0000
H12 0.363 -3.491 5.403 0.363 -3.491 5.403 -0.0001 0.0003 -0.0003 0.0000
H13 2.038 -2.417 2.668 2.038 -2.417 2.668 0.0006 0.0002 0.0001 0.0000
H14 -2.989 3.479 -2.825 -2.989 3.479 -2.825 -0.0011 -0.0012 0.0005 0.0000
H15 1.585 5.318 -4.519 1.585 5.318 -4.519 0.0001 -0.0001 0.0000 0.0000
H16 5.006 1.725 -3.088 5.006 1.725 -3.088 -0.0009 -0.0015 0.0010 0.0000

Sum of the work: 0.0232 hartree. Energy above the relaxed shape: 0.0243 hartree

C/C([SiH3])=C/S(C)(=O)=O

atom x y z x0 y0 z0 Fx Fy Fz work
C1 2.983 3.303 1.500 3.022 3.260 1.567 0.0281 -0.0175 0.0966 0.0042
C2 1.389 1.534 0.185 1.341 1.458 0.141 0.0588 -0.0218 -0.0622 0.0008
Si3 2.722 -0.349 -2.642 2.877 -0.209 -2.637 0.0384 0.0874 -0.0045 0.0091
C4 -0.860 1.140 0.875 -1.045 1.154 0.919 -0.1350 0.0212 0.0668 0.0141
S5 -3.287 -0.635 -0.640 -3.205 -0.765 -0.688 0.3662 -0.2111 -0.0424 0.0298
C6 -3.478 -3.464 1.258 -3.505 -3.463 1.250 0.0376 -0.0126 -0.0127 -0.0005
O7 -5.466 0.382 -0.764 -5.598 0.500 -0.726 -0.2914 0.1518 -0.0160 0.0279
O8 -1.889 -1.632 -3.005 -2.035 -1.552 -3.014 -0.0403 0.0361 0.0546 0.0041
H9 1.919 4.079 3.312 2.042 4.140 3.147 0.0232 -0.0078 -0.0400 0.0045
H10 3.796 4.711 0.384 3.704 4.740 0.305 0.0063 0.0260 -0.0192 0.0008
H11 4.776 2.246 2.333 4.691 2.278 2.270 -0.0354 0.0183 -0.0170 0.0023
H12 5.645 0.604 -2.187 5.569 0.516 -2.356 -0.0305 -0.0156 -0.0073 0.0025
H13 2.156 0.751 -5.189 2.009 0.740 -5.094 -0.0016 -0.0061 0.0096 0.0006
H14 2.685 -2.876 -2.408 2.741 -2.974 -2.410 -0.0010 -0.0592 0.0058 0.0029
H15 -1.802 2.258 2.536 -1.847 2.137 2.527 0.0191 -0.0199 -0.0268 0.0009
H16 -4.151 -2.883 3.070 -4.178 -2.887 3.103 0.0000 -0.0016 0.0160 0.0003
H17 -4.857 -4.701 0.383 -4.894 -4.668 0.331 -0.0039 0.0020 -0.0041 0.0002
H18 -1.551 -4.579 1.277 -1.685 -4.406 1.366 -0.0386 0.0304 0.0027 0.0053

Sum of the work: 0.1098 hartree. Energy above the relaxed shape: 0.1040 hartree

O=C(CBr)SC[N+](=O)[O-]

atom x y z x0 y0 z0 Fx Fy Fz work
O1 1.675 -0.698 -2.335 1.694 -0.744 -2.314 0.0239 -0.0389 -0.0139 0.0010
C2 0.687 1.104 -1.500 0.649 1.105 -1.502 -0.0281 0.0352 0.0103 0.0005
C3 -0.264 3.148 -3.253 -0.227 3.170 -3.268 0.0481 0.0178 -0.0042 0.0011
Br4 -0.450 6.470 -1.708 -0.502 6.455 -1.706 -0.0018 -0.0030 -0.0005 0.0001
S5 -0.115 1.509 1.747 -0.098 1.525 1.758 -0.0018 0.0039 0.0001 0.0000
C6 0.738 -1.548 2.722 0.800 -1.547 2.759 0.0259 -0.0133 0.0060 0.0009
N7 -1.213 -3.596 2.255 -1.181 -3.555 2.291 0.0167 -0.0097 0.0221 0.0005
O8 -2.900 -3.207 0.805 -2.888 -3.127 0.818 -0.0167 0.0046 -0.0166 0.0000
O9 -0.865 -5.555 3.460 -0.838 -5.523 3.441 0.0005 0.0094 -0.0059 0.0002
H10 1.113 3.319 -4.844 1.087 3.305 -4.830 -0.0144 -0.0031 0.0134 0.0003
H11 -2.058 2.673 -3.916 -2.099 2.673 -3.953 -0.0295 -0.0073 -0.0098 0.0008
H12 2.495 -2.203 1.731 2.458 -2.188 1.732 -0.0185 0.0057 0.0074 0.0004
H13 1.114 -1.542 4.764 1.143 -1.548 4.779 -0.0041 -0.0013 -0.0084 -0.0001

Sum of the work: 0.0056 hartree. Energy above the relaxed shape: 0.0055 hartree